Computed isomers (isolated molecules, 298.15 K):

C6H5N3O3 (±0.5 kcal/mol):

isomer: ΔH relative to the lowest isomer listed (kcal/mol)
CC(=O)c1ccc([N+](=O)[O-])nn1: 42.5
CC(=O)c1ncc([N+](=O)[O-])cn1: 24.4
NC(=O)c1cncc([N+](=O)[O-])c1: 4.6
O=C(O)c1cnnc(/C=N/O)c1: 0.0

C9H14O3 (±0.2 kcal/mol):

CC(C)(C)[C@H]1C[C@H](C=O)OC1=O: 0.0
CC(C)(C)[C@H]1C[C@@H](C=O)OC1=O: 0.0

C7H11N (±0.18 kcal/mol):

C#CCC/C(C)=N\C: 2.0
C#CCC/C(C)=N/C: 0.0

C13H20N2S (±0.7 kcal/mol):

CC(C)[C@](C)(c1ccccn1)N1CCCS1: 23.2
c1nc2c(s1)CCC[C@H]2NCC1CCCC1: 9.0
CC(C)c1ccnc(C[C@H]2CNCSC2)c1: 7.4
Nc1ccc(CCC[C@H]2CCSCN2)cc1: 5.8
Cc1cncc2c1NC[C@H](S)[C@H]2C(C)(C)C: 0.0

C12H16NO2P (±0.7 kcal/mol):

CP(C)[C@H]1CC[C@@H]1c1ccc([N+](=O)[O-])cc1: 82.7
CP(C)/C=N/OC(=O)CCc1ccccc1: 41.0
Cc1ccc(/C=N/OC(=O)CP(C)C)cc1: 33.9
COc1ccc([C@H]2C(=O)N[C@@H]2P(C)C)cc1: 24.8
CP(C)[C@H](O)/C=C/C(=O)c1ccc(N)cc1: 20.2
C=C[C@H](OC(=O)Cc1ccncc1)P(C)C: 19.9
CP(C)/C=C/C(=O)OCc1ccc(N)cc1: 11.7
CP(C)CC(=O)C(=O)Cc1ccc(N)cc1: 7.2
CP(C)CC(=O)/C=C(\O)c1ccc(N)cc1: 0.0

C12H14OS (±0.2 kcal/mol):

S[C@H]1C=CCC[C@H]1Oc1ccccc1: 0.6
S[C@H]1C=CCC[C@@H]1Oc1ccccc1: 0.0

C12H21N5O3 (±0.3 kcal/mol):

O[C@H]([C@H]1CC[C@@H](COc2nn[nH]n2)C1)[C@@H]1NCCCO1: 2.0
O[C@H]([C@H]1CC[C@H](COc2nn[nH]n2)C1)[C@@H]1NCCCO1: 0.2
O[C@H]([C@@H]1CC[C@@H](COc2nn[nH]n2)C1)[C@H]1NCCCO1: 0.0

C6H9NO4 (±0.2 kcal/mol):

CO/C=N\C(=O)CC(=O)OC: 5.7
CO/C=N/C(=O)CC(=O)OC: 0.0